**Calculated conformers (isolated molecules, atoms numbered as in the SMILES, hydrogens last, ±0.4 kJ/mol)**

CC(=O)NCNCO

conformer	shape	ΔE (kJ/mol)
1	C1-C2-N4-C5 178°; C2-N4-C5-N6 89°; N4-C5-N6-C7 -81°; C5-N6-C7-O8 72°; N6-C7-O8-H18 -78°; hydrogen bond O8-H···O3 1.89 Å	0.00
2	C1-C2-N4-C5 -174°; C2-N4-C5-N6 70°; N4-C5-N6-C7 72°; C5-N6-C7-O8 -58°; N6-C7-O8-H18 -71°	8.89
3	C1-C2-N4-C5 180°; C2-N4-C5-N6 -67°; N4-C5-N6-C7 -62°; C5-N6-C7-O8 -74°; N6-C7-O8-H18 -51°	9.10
4	C1-C2-N4-C5 -174°; C2-N4-C5-N6 -169°; N4-C5-N6-C7 -70°; C5-N6-C7-O8 85°; N6-C7-O8-H18 57°; hydrogen bond N4-H···O8 2.22 Å	22.85

18
CC(=O)NCNCO conformer 1, 0.00 kJ/mol
C -0.8308 -2.4446 -0.8786
C -0.2485 -1.3332 -0.0458
O 0.8914 -1.3984 0.4011
N -1.0490 -0.2684 0.1791
C -0.6602 0.8715 1.0088
N 0.0299 1.9571 0.3692
C 1.4434 1.8128 0.1313
O 1.8244 0.9070 -0.8797
H -1.8314 -2.2272 -1.2448
H -0.1677 -2.6264 -1.7209
H -0.8574 -3.3486 -0.2743
H -1.9598 -0.2650 -0.2422
H -1.5814 1.2492 1.4488
H -0.0245 0.4880 1.8042
H -0.4527 2.2856 -0.4548
H 1.9043 1.5383 1.0828
H 1.8225 2.7835 -0.1781
H 1.7473 0.0189 -0.5062

18
CC(=O)NCNCO conformer 2, 8.89 kJ/mol
C -2.6000 0.6360 -0.4709
C -1.4826 0.2978 0.4830
O -1.6384 -0.4732 1.4173
N -0.2991 0.9317 0.2612
C 0.8610 0.5530 1.0555
N 1.4135 -0.7519 0.7955
C 2.1069 -0.9145 -0.4390
O 1.3599 -0.6451 -1.6318
H -2.2556 1.1731 -1.3518
H -3.0987 -0.2823 -0.7687
H -3.3254 1.2543 0.0545
H -0.1303 1.2798 -0.6662
H 1.6362 1.2964 0.8778
H 0.5598 0.5968 2.0975
H 0.7333 -1.4751 0.9823
H 2.5127 -1.9253 -0.4759
H 2.9283 -0.2015 -0.4745
H 0.7186 -1.3498 -1.7455

18
CC(=O)NCNCO conformer 3, 9.10 kJ/mol
C -0.0822 -2.7586 -0.7489
C -0.6170 -1.3507 -0.6868
O -1.1649 -0.8221 -1.6417
N -0.4589 -0.6949 0.4905
C -0.9408 0.6722 0.6380
N -0.2489 1.6523 -0.1649
C 1.1543 1.7893 0.1293
O 1.3398 2.4679 1.3514
H 0.4054 -3.0714 0.1717
H -0.9095 -3.4313 -0.9631
H 0.6231 -2.8260 -1.5735
H 0.0301 -1.1418 1.2430
H -1.9911 0.6969 0.3595
H -0.8397 0.9386 1.6866
H -0.4025 1.4508 -1.1440
H 1.6167 2.3237 -0.7028
H 1.6709 0.8340 0.2598
H 0.8152 3.2710 1.2960

18
CC(=O)NCNCO conformer 4, 22.85 kJ/mol
C 0.2265 0.4255 -2.8670
C 0.9582 0.5481 -1.5541
O 2.0423 1.1019 -1.4604
N 0.3384 0.0058 -0.4788
C 0.9004 0.1837 0.8432
N 0.2135 -0.6887 1.7729
C -1.1448 -0.3134 2.0637
O -2.0338 -0.8367 1.0906
H -0.1743 1.4020 -3.1334
H -0.5876 -0.2948 -2.8313
H 0.9395 0.1364 -3.6336
H -0.6091 -0.3270 -0.5378
H 1.9553 -0.0772 0.8092
H 0.8256 1.2403 1.1331
H 0.7533 -0.8068 2.6156
H -1.3036 0.7678 2.0263
H -1.4014 -0.6787 3.0590
H -1.8985 -1.7882 1.0827

CC(=O)NCNCOC(C)=O

conformer	shape	ΔE (kJ/mol)
1	C1-C2-N4-C5 176°; C2-N4-C5-N6 -68°; N4-C5-N6-C7 -51°; C5-N6-C7-O8 -81°; N6-C7-O8-C9 94°	0.00
2	C1-C2-N4-C5 169°; C2-N4-C5-N6 -116°; N4-C5-N6-C7 58°; C5-N6-C7-O8 53°; N6-C7-O8-C9 -127°	2.05
3	C1-C2-N4-C5 -167°; C2-N4-C5-N6 62°; N4-C5-N6-C7 70°; C5-N6-C7-O8 -67°; N6-C7-O8-C9 -174°	3.27
4	C1-C2-N4-C5 -173°; C2-N4-C5-N6 100°; N4-C5-N6-C7 -82°; C5-N6-C7-O8 -64°; N6-C7-O8-C9 -71°	3.47
5	C1-C2-N4-C5 176°; C2-N4-C5-N6 -72°; N4-C5-N6-C7 -165°; C5-N6-C7-O8 -62°; N6-C7-O8-C9 177°	8.96

CC(=O)OCNCBr

conformer	shape	ΔE (kJ/mol)
1	C1-C2-O4-C5 -175°; C2-O4-C5-N6 66°; O4-C5-N6-C7 68°; C5-N6-C7-Br8 -76°	0.00
2	C1-C2-O4-C5 -178°; C2-O4-C5-N6 173°; O4-C5-N6-C7 -79°; C5-N6-C7-Br8 74°	13.30
3	C1-C2-O4-C5 -180°; C2-O4-C5-N6 -71°; O4-C5-N6-C7 -70°; C5-N6-C7-Br8 -91°	14.89
4	C1-C2-O4-C5 -179°; C2-O4-C5-N6 -177°; O4-C5-N6-C7 -76°; C5-N6-C7-Br8 -66°	15.36
5	C1-C2-O4-C5 -177°; C2-O4-C5-N6 -177°; O4-C5-N6-C7 164°; C5-N6-C7-Br8 63°	18.98

16
CC(=O)OCNCBr conformer 1, 0.00 kJ/mol
C 0.3374 0.9622 -2.3798
C -0.1582 1.0285 -0.9708
O -1.2739 1.3411 -0.6316
O 0.7956 0.6573 -0.0970
C 0.3503 0.5873 1.2753
N -0.6098 -0.4250 1.5454
C -0.2303 -1.7674 1.4681
Br -0.0359 -2.5334 -0.3940
H -0.3590 1.4738 -3.0343
H 1.3322 1.3923 -2.4562
H 0.4029 -0.0883 -2.6616
H 1.2607 0.3882 1.8324
H -0.0685 1.5506 1.5503
H -1.5132 -0.2172 1.1477
H 0.7471 -1.9297 1.9070
H -0.9773 -2.4201 1.8992

16
CC(=O)OCNCBr conformer 2, 13.30 kJ/mol
C 0.9099 0.0149 -2.6213
C -0.1305 0.4832 -1.6511
O -1.2146 0.9258 -1.9374
O 0.2899 0.3381 -0.3815
C -0.6746 0.7362 0.6175
N -0.2054 0.4069 1.9140
C -0.3062 -0.9169 2.3644
Br 0.9797 -2.2417 1.5697
H 1.8529 0.5198 -2.4260
H 0.5755 0.2130 -3.6330
H 1.0729 -1.0522 -2.4820
H -0.8254 1.8093 0.5326
H -1.6151 0.2257 0.4236
H 0.6603 0.8605 2.1602
H -1.2775 -1.3345 2.1280
H -0.0919 -0.9881 3.4224

16
CC(=O)OCNCBr conformer 3, 14.89 kJ/mol
C -0.8421 2.6004 0.2739
C -0.6560 1.2993 -0.4450
O -1.4809 0.7653 -1.1455
O 0.5613 0.7760 -0.2111
C 0.8001 -0.4912 -0.8873
N 0.0735 -1.5723 -0.3508
C 0.4150 -2.0681 0.9144
Br 1.7654 -3.5414 0.8337
H -0.0541 3.2943 -0.0095
H -1.8142 3.0113 0.0279
H -0.7665 2.4358 1.3468
H 0.5552 -0.3640 -1.9364
H 1.8655 -0.6546 -0.7549
H -0.8901 -1.6345 -0.6235
H -0.4327 -2.5182 1.4135
H 0.9005 -1.3382 1.5539

16
CC(=O)OCNCBr conformer 4, 15.36 kJ/mol
C -0.8795 2.6895 0.3082
C 0.2624 1.7357 0.1325
O 1.4274 1.9937 0.2918
O -0.1751 0.5184 -0.2453
C 0.8651 -0.4575 -0.4000
N 0.2367 -1.6501 -0.8766
C -0.4917 -2.4019 0.0540
Br 0.6208 -3.2328 1.5168
H -1.5559 2.3135 1.0728
H -0.4944 3.6610 0.5950
H -1.4396 2.7645 -0.6212
H 1.5910 -0.1083 -1.1290
H 1.3560 -0.5869 0.5667
H 0.8479 -2.2028 -1.4546
H -1.1957 -1.7840 0.5963
H -0.9753 -3.2520 -0.4073

CC(=O)OCNCC#N

conformer	shape	ΔE (kJ/mol)
1	C1-C2-O4-C5 176°; C2-O4-C5-N6 -96°; O4-C5-N6-C7 66°; C5-N6-C7-C8 -77°	0.00
2	C1-C2-O4-C5 -179°; C2-O4-C5-N6 -72°; O4-C5-N6-C7 -57°; C5-N6-C7-C8 -65°	3.18
3	C1-C2-O4-C5 -180°; C2-O4-C5-N6 178°; O4-C5-N6-C7 61°; C5-N6-C7-C8 67°	11.95
4	C1-C2-O4-C5 -180°; C2-O4-C5-N6 178°; O4-C5-N6-C7 -61°; C5-N6-C7-C8 -178°	12.07
5	C1-C2-O4-C5 180°; C2-O4-C5-N6 -70°; O4-C5-N6-C7 -150°; C5-N6-C7-C8 -59°	13.62

17
CC(=O)OCNCC#N conformer 1, 0.00 kJ/mol
C 0.8479 -2.2588 -0.7878
C -0.1018 -1.1049 -0.7986
O -0.3335 -0.3972 -1.7461
O -0.6550 -0.9192 0.4223
C -1.5208 0.2313 0.5663
N -0.8766 1.3862 1.0938
C 0.1465 1.9959 0.2668
C 1.4369 1.2750 0.2611
N 2.4384 0.6983 0.3002
H 1.0505 -2.5708 -1.8061
H 0.4525 -3.0801 -0.1973
H 1.7735 -1.9162 -0.3254
H -2.2878 -0.0897 1.2626
H -1.9488 0.4609 -0.4047
H -0.5458 1.2288 2.0347
H 0.3376 3.0088 0.6167
H -0.2139 2.0516 -0.7584

17
CC(=O)OCNCC#N conformer 2, 3.18 kJ/mol
C 2.7932 0.3678 0.1148
C 1.5775 -0.4522 -0.1921
O 1.4499 -1.1801 -1.1463
O 0.6131 -0.2663 0.7271
C -0.5922 -1.0532 0.5101
N -1.3876 -0.6311 -0.5888
C -1.8267 0.7528 -0.5413
C -2.7260 0.9709 0.5993
N -3.4077 1.1475 1.5153
H 3.0675 0.2573 1.1605
H 2.5656 1.4187 -0.0580
H 3.6074 0.0616 -0.5316
H -1.1407 -0.9367 1.4397
H -0.2996 -2.0868 0.3563
H -0.9091 -0.8205 -1.4575
H -1.0081 1.4744 -0.4541
H -2.3763 0.9760 -1.4533

17
CC(=O)OCNCC#N conformer 3, 11.95 kJ/mol
C -2.0503 -1.0592 -1.7745
C -1.3213 0.1638 -1.3055
O -1.2962 1.2265 -1.8701
O -0.6816 -0.0632 -0.1407
C 0.0492 1.0803 0.3812
N 0.6460 0.7420 1.6236
C 1.6009 -0.3547 1.5664
C 2.7903 0.0436 0.8027
N 3.7140 0.3490 0.1794
H -2.7746 -1.3641 -1.0222
H -1.3469 -1.8780 -1.9091
H -2.5525 -0.8408 -2.7098
H -0.6450 1.9047 0.5116
H 0.8103 1.3585 -0.3445
H -0.0562 0.5498 2.3230
H 1.1985 -1.2625 1.1089
H 1.9154 -0.5957 2.5796

17
CC(=O)OCNCC#N conformer 4, 12.07 kJ/mol
C -0.4310 1.2857 2.6587
C -0.3273 1.5663 1.1900
O -0.2222 2.6552 0.6869
O -0.3690 0.4276 0.4702
C -0.2733 0.6143 -0.9690
N -0.2856 -0.6429 -1.6228
C 0.8269 -1.5028 -1.2493
C 0.7668 -2.7633 -1.9938
N 0.7044 -3.7698 -2.5574
H 0.3643 0.6083 2.9614
H -1.3797 0.7966 2.8694
H -0.3616 2.2165 3.2095
H 0.6536 1.1436 -1.1795
H -1.1152 1.2172 -1.2957
H -1.1682 -1.1172 -1.4907
H 1.7576 -0.9957 -1.5055
H 0.8596 -1.7396 -0.1825